## Calculated conformers of C[C@@H](CO)[C@@H]1C[C@@H]2C[C@H]3CC[C@@H]3[C@@H]2S1 (gas phase, atoms numbered as in the SMILES, hydrogens last, from a machine-learned potential, ±0.4 kJ/mol)

conformer  shape                                                   energy above the lowest (kJ/mol)
1          C1-C2-C3-O4 174°; C2-C3-O4-H21 -78°; C1-C2-C5-C6 48°    0.0
2          C1-C2-C3-O4 68°; C2-C3-O4-H21 -66°; C1-C2-C5-C6 -179°   2.3
3          C1-C2-C3-O4 59°; C2-C3-O4-H21 62°; C1-C2-C5-C6 67°      2.4
4          C1-C2-C3-O4 -171°; C2-C3-O4-H21 -171°; C1-C2-C5-C6 66°  4.4
5          C1-C2-C3-O4 -58°; C2-C3-O4-H21 67°; C1-C2-C5-C6 178°    4.7